# Effects of one substituent (calculated, gas phase, 298.15 K, ±1.8 kJ/mol)

## Addition of bromine to the C=C bond with BrBr

substituent,molecule,product,reaction enthalpy (kJ/mol)
aminomethyl,C=CCN,NCC(Br)CBr,-130
dimethylamino,C=CN(C)C,CN(C)C(Br)CBr,-127
methoxymethyl,C=CCOC,COCC(Br)CBr,-126
carboxymethyl,C=CCC(=O)O,O=C(O)CC(Br)CBr,-123
2-hydroxyethyl,C=CCCO,OCCC(Br)CBr,-122
phenoxy,C=COc1ccccc1,BrCC(Br)Oc1ccccc1,-119
oxiranyl,C=CC1CO1,BrCC(Br)C1CO1,-116
tert-butyl,C=CC(C)(C)C,CC(C)(C)C(Br)CBr,-113
hydroxy,C=CO,OC(Br)CBr,-112
fluoro,C=CF,FC(Br)CBr,-111
4-fluorophenyl,C=Cc1ccc(F)cc1,Fc1ccc(C(Br)CBr)cc1,-110
acetyl,C=CC(C)=O,CC(=O)C(Br)CBr,-110
methylsulfonyl,C=CS(C)(=O)=O,CS(=O)(=O)C(Br)CBr,-106
trifluoromethoxy,C=COC(F)(F)F,FC(F)(F)OC(Br)CBr,-106
bromo,C=CBr,BrCC(Br)Br,-105
methoxycarbonyl,C=CC(=O)OC,COC(=O)C(Br)CBr,-104
propynyl,C=CC#CC,CC#CC(Br)CBr,-101
trifluoromethyl,C=CC(F)(F)F,FC(F)(F)C(Br)CBr,-101
nitro,C=C[N+](=O)[O-],O=[N+]([O-])C(Br)CBr,-97
cyano,C=CC#N,N#CC(Br)CBr,-89

## Bond dissociation enthalpy

substituent,molecule,product,bond dissociation enthalpy (kJ/mol)
4-chlorophenyl,CCCC(N)c1ccc(Cl)cc1,[CH2]CC + N[CH]c1ccc(Cl)cc1,298
4-fluorophenyl,CCCC(N)c1ccc(F)cc1,[CH2]CC + N[CH]c1ccc(F)cc1,301
cyano,CCCC(N)C#N,[CH2]CC + N#C[CH]N,312
chloromethyl,CCCC(N)CCl,[CH2]CC + N[CH]CCl,335
fluoromethyl,CCCC(N)CF,[CH2]CC + N[CH]CF,341
methoxymethyl,CCCC(N)COC,[CH2]CC + COC[CH]N,344
allyl,C=CCC(N)CCC,C=CC[CH]N + [CH2]CC,344
hydroxymethyl,CCCC(N)CO,[CH2]CC + N[CH]CO,351
hydroxy,CCCC(N)O,[CH2]CC + N[CH]O,361

## Proton affinity

substituent,molecule,product,proton affinity (kJ/mol)
cyano,C=C(O)CC#N,C=C([OH2+])CC#N,705
trifluoromethyl,C=C(O)CC(F)(F)F,C=C([OH2+])CC(F)(F)F,731
trifluoromethoxy,C=C(O)COC(F)(F)F,C=C([OH2+])COC(F)(F)F,732
bromo,C=C(O)CBr,C=C([OH2+])CBr,742
silyl,C=C(O)C[SiH3],C=C([OH2+])C[SiH3],751
ethyl,C=C(O)CCC,C=C([OH2+])CCC,752
difluoromethyl,C=C(O)CC(F)F,C=C([OH2+])CC(F)F,752
4-pyridyl,C=C(O)Cc1ccncc1,C=C([OH2+])Cc1ccncc1,755
ethynyl,C#CCC(=C)O,C#CCC(=C)[OH2+],756
chloromethyl,C=C(O)CCCl,C=C([OH2+])CCCl,776
trimethylsilyl,C=C(O)C[Si](C)(C)C,C=C([OH2+])C[Si](C)(C)C,778
isopropenyl,C=C(C)CC(=C)O,C=C(C)CC(=C)[OH2+],779
2-thienyl,C=C(O)Cc1cccs1,C=C([OH2+])Cc1cccs1,780
phenyl,C=C(O)Cc1ccccc1,C=C([OH2+])Cc1ccccc1,781
4-methylphenyl,C=C(O)Cc1ccc(C)cc1,C=C([OH2+])Cc1ccc(C)cc1,789
4-methoxyphenyl,C=C(O)Cc1ccc(OC)cc1,C=C([OH2+])Cc1ccc(OC)cc1,792
2-furyl,C=C(O)Cc1ccco1,C=C([OH2+])Cc1ccco1,795
4-aminophenyl,C=C(O)Cc1ccc(N)cc1,C=C([OH2+])Cc1ccc(N)cc1,801
dihydroxyboryl,C=C(O)CB(O)O,C=C([OH2+])CB(O)O,803
benzyl,C=C(O)CCc1ccccc1,C=C([OH2+])CCc1ccccc1,805